Cube of single atoms of Cl and Na, Na11Cl7, computed

Start (Å):
Na (2.70, -0.08, -0.05); Cl (5.39, -0.00, 0.04); Na (5.69, 2.40, 0.08); Na (5.66, 4.93, 0.05); Na (3.50, 5.65, 0.04); Cl (1.01, 5.58, 0.05); Cl (-0.03, 3.91, -0.03); Na (-0.05, 0.08, 4.18); Na (3.83, -0.05, 5.67); Cl (5.61, 0.86, 5.52); Cl (5.63, 3.50, 5.70); Na (5.03, 5.56, 5.67); Na (2.41, 5.64, 5.57); Na (0.02, 5.35, 5.54); Na (-0.07, 2.65, 5.72); Cl (5.68, 0.06, 2.74); Cl (5.67, 5.63, 2.90); Na (-0.01, 5.70, 2.89)

Relaxed: Na11Cl7
Energy released: 22.2 eV, ±2%

Relaxed positions (Å):
Na 2.51 2.40 1.11
Cl 3.60 -0.08 1.25
Na 5.95 0.68 0.29
Na 6.94 3.56 1.56
Na 3.70 5.63 2.36
Cl 1.60 4.89 0.97
Cl 0.17 1.36 2.12
Na 1.49 -0.91 2.56
Na 4.64 0.80 3.62
Cl 7.04 1.19 2.67
Cl 3.37 7.03 4.68
Na 5.88 6.95 4.67
Na 1.82 5.03 5.22
Na -1.44 4.13 5.91
Na 1.08 1.66 4.67
Cl 3.30 3.15 3.81
Cl 6.38 5.95 2.42
Na -0.36 3.95 2.38

Heated to 2200 K, 1.5 ps at each temperature: Na10Cl7 and Na

Heart of single atoms of Ca, Ca20

Start (Å):
Ca (-0.01, 2.46, 0.06); Ca (0.96, 4.53, 0.02); Ca (2.86, 5.66, -0.04); Ca (5.42, 5.48, -0.04); Ca (7.16, 4.09, -0.02); Ca (7.80, 1.80, 0.05); Ca (6.98, -0.35, 0.13); Ca (5.52, -2.32, -0.02); Ca (3.81, -3.88, -0.00); Ca (2.10, -5.38, -0.02); Ca (0.35, -7.27, 0.04); Ca (-2.03, -5.41, -0.12); Ca (-3.77, -3.85, 0.06); Ca (-5.47, -2.26, -0.08); Ca (-7.06, -0.33, 0.04); Ca (-7.84, 1.80, 0.02); Ca (-7.16, 4.04, 0.13); Ca (-5.47, 5.57, 0.02); Ca (-3.04, 5.68, 0.05); Ca (-1.01, 4.46, -0.08)

Relaxed: Ca20
Energy released: 5937 kJ/mol, ±2%

Relaxed positions (Å):
Ca (0.14, 0.20, -1.18); Ca (0.64, 2.70, 1.64); Ca (1.75, 6.02, 0.31); Ca (2.88, 2.84, -1.40); Ca (5.47, 5.50, -0.90); Ca (6.35, 1.74, -0.48); Ca (4.34, 3.55, 2.00); Ca (3.24, -0.16, 1.03); Ca (-0.38, -0.93, 2.39); Ca (0.95, -3.36, -0.08); Ca (0.78, -7.07, 0.94); Ca (-1.81, -5.74, -1.37); Ca (-1.78, -4.66, 2.21); Ca (-2.84, -2.07, -0.44); Ca (-3.16, 0.91, -2.93); Ca (-6.00, 0.29, -0.68); Ca (-4.68, 3.99, -1.29); Ca (-2.81, 1.57, 0.76); Ca (-2.11, 5.33, 1.40); Ca (-0.86, 3.84, -1.73)

Table of single atoms of C, H and S, C8H4S9

Start (Å):
H (-1.56, -2.01, -0.05); S (-0.22, -1.92, -0.01); H (1.33, -1.93, -0.00); H (2.64, -2.05, -0.02); C (2.96, -0.91, -0.03); S (2.93, 0.46, -0.01); S (3.01, 2.03, 0.05); S (1.60, 1.97, -0.12); C (0.15, 2.03, 0.04); S (-1.37, 2.01, -0.07); C (-2.62, 1.93, -0.01); C (-2.94, 0.91, 0.03); C (-3.01, -0.49, 0.05); C (-2.96, -1.96, -1.53); S (-2.92, -1.89, -3.00); C (-3.01, 2.05, -1.48); C (-2.92, 1.98, -2.99); S (3.01, -2.00, -1.58); H (2.98, -2.01, -3.05); S (2.97, 1.88, -1.63); S (2.89, 2.13, -2.94)

Relaxed: C6S, CH2S2, H2S (hydrogen sulfide), S3 and CS2
Energy released: 1789 kcal/mol, ±2%

Heated to 2200 K, 1.5 ps at each temperature: C7H2S3, H2S, S3 and CS2 (carbon disulfide)